**Calculated proton affinities (isolated molecules, 298.15 K, ±2 kJ/mol)**

O=C(O)c1nc2ccc(C(F)(F)F)cc2[nH]1:

ion formed	atom	proton affinity (kJ/mol)
O=C(O)c1[nH]c2cc(C(F)(F)F)ccc2[nH+]1	N	900.2
OC(=[OH+])c1nc2ccc(C(F)(F)F)cc2[nH]1	O	809.4
O=C([OH2+])c1nc2ccc(C(F)(F)F)cc2[nH]1	O	730.5

CC#Cc1cc(-c2ccc(C)cc2)no1:

ion formed	atom	proton affinity (kJ/mol)
CC#Cc1cc(-c2ccc(C)cc2)[nH+]o1	N	912.9

ONCOc1cccs1:

ion formed	atom	proton affinity (kJ/mol)
O[NH2+]COc1cccs1	N	860.9
[OH2+]NCOc1cccs1	O	765.1

O=C1C(CCO)CCC1c1ccco1:

ion formed	atom	proton affinity (kJ/mol)
OCCC1CCC(c2ccco2)C1=[OH+]	O	908.5

N#Cc1ccc(CC(N)C#N)cc1:

ion formed	atom	proton affinity (kJ/mol)
N#Cc1ccc(CC([NH3+])C#N)cc1	N	838.7
N#CC(N)Cc1ccc(C#[NH+])cc1	N	816.6
N#Cc1ccc(CC(N)C#[NH+])cc1	N	783.5

N#Cc1ccc(-c2ccc([N+](=O)[O-])cc2)[nH]1:

ion formed	atom	proton affinity (kJ/mol)
[NH+]#Cc1ccc(-c2ccc([N+](=O)[O-])cc2)[nH]1	N	816.2